Computed heats of reaction (gas phase, 298.15 K, machine-learned potential, ±0.03 eV)

reaction	type	heat of reaction (eV)
O=CC=COP(=O)(O)O + BrBr (bromine) ⇌ O=CC(Br)C(Br)OP(=O)(O)O	addition of bromine to the C=C bond	-0.892
O=P(O)(O)OC=CCl + BrBr (bromine) ⇌ O=P(O)(O)OC(Br)C(Cl)Br	addition of bromine to the C=C bond	-1.020
O=P(O)(O)OC=CO + [H][H] (hydrogen) ⇌ O=P(O)(O)OCCO	hydrogenation of the C=C bond	-1.184
C=CO[Si](C)(C)C + [H][H] (hydrogen) ⇌ CCO[Si](C)(C)C	hydrogenation of the C=C bond	-1.183
C[Si](C)(C)OC=CN + Cl (hydrogen chloride) ⇌ C[Si](C)(C)OC(Cl)CN	addition of hydrogen chloride to the C=C bond	-0.589
C[Si](C)(C)OC=CO + C=CC=C (1,3-butadiene) ⇌ C[Si](C)(C)OC1CC=CCC1O	Diels-Alder reaction with 1,3-butadiene	-1.735